# Calculated isomers (gas phase, 298.15 K)

## C10H17N2O3P (±1.1 kJ/mol)

| isomer | ΔH relative to the lowest isomer listed (kJ/mol) |
| --- | --- |
| CP(C)O/N=C\[C@H]1C[C@]2([N+](=O)[O-])CCC[C@H]12 | 0.0 |
| CP(C)O/N=C/[C@H]1C[C@]2([N+](=O)[O-])CCC[C@H]12 | 1.4 |
| CP(C)O/N=C/[C@H]1C[C@@]2([N+](=O)[O-])CCC[C@H]12 | 104.3 |
| CP(C)O/N=C/[C@H]1C[C@]2([N+](=O)[O-])CCC[C@@H]12 | 112.9 |

## C4H9NOS (±0.7 kJ/mol)

| isomer | ΔH relative to the lowest isomer listed (kJ/mol) |
| --- | --- |
| C[N@]1C[C@@H]1[S@](C)=O | 0.0 |
| C[N@]1C[C@H]1[S@@](C)=O | 0.0 |
| C[N@]1C[C@H]1[S@](C)=O | 2.8 |
| C[N@]1C[C@@H]1[S@@](C)=O | 9.6 |

## C13H9NO2 (±1.1 kJ/mol)

| isomer | ΔH relative to the lowest isomer listed (kJ/mol) |
| --- | --- |
| C=C/C=C(/C(=O)C=O)c1ccc(C#N)cc1 | 0.0 |
| C=C/C=C(\C(=O)C=O)c1ccc(C#N)cc1 | 8.3 |

## C15H30N2O2S (±1.3 kJ/mol)

| isomer | ΔH relative to the lowest isomer listed (kJ/mol) |
| --- | --- |
| CCO[C@]1(NC)CC[C@@H]2[C@H](C1)SCC[C@H]2N(C)COC | 0.0 |
| CCO[C@]1(NC)CC[C@H]2[C@@H](C1)SCC[C@@H]2N(C)COC | 12.9 |
| CCO[C@]1(NC)CC[C@H]2[C@H](C1)SCC[C@H]2N(C)COC | 15.6 |
| CCO[C@]1(NC)CC[C@H]2[C@@H](N(C)COC)CCS[C@H]2C1 | 22.1 |

## C5H5N5O2 (±0.9 kJ/mol)

| isomer | ΔH relative to the lowest isomer listed (kJ/mol) |
| --- | --- |
| NNC#CO/N=C/c1ncon1 | 0.0 |
| NNC#CO/N=C\c1ncon1 | 9.2 |

## C6H12O3 (±1.7 kJ/mol)

| isomer | ΔH relative to the lowest isomer listed (kJ/mol) |
| --- | --- |
| CCC(=O)[C@H](O)CCO | 0.0 |
| CC(C)[C@H](O)[C@@H](O)C=O | 13.9 |
| CCCC(=O)[C@H](O)OC | 27.5 |
| CC[C@](O)(CC=O)OC | 29.4 |
| COCCC(=O)[C@H](C)O | 46.8 |
| C=C(C)[C@](O)(CO)OC | 69.7 |
| CO[C@](O)(CO)C1CC1 | 100.3 |
| CO[C@](C)(O)C[C@@H]1CO1 | 116.9 |

## C15H15NO3S (±4 kJ/mol)

| isomer | ΔH relative to the lowest isomer listed (kJ/mol) |
| --- | --- |
| CC(=O)COc1c(S)c(C)cc2ccc(C(N)=O)cc12 | 0.0 |
| CCOc1ncccc1S(=O)(=O)[C@H]1Cc2ccccc21 | 212.8 |
| C=Cc1cc(NO)cc(SCc2cc(O)cc(O)c2)c1 | 253.7 |

## C15H22F3NO5 (±1.4 kJ/mol)

| isomer | ΔH relative to the lowest isomer listed (kJ/mol) |
| --- | --- |
| O=C(O)[C@H]1C[C@@H](C(=O)CCOC(F)(F)F)[C@@H](O[C@@H]2CCCNC2)C1 | 0.0 |
| O=C(O)[C@H]1C[C@@H](O[C@@H]2CCCNC2)[C@H](C(=O)CCOC(F)(F)F)C1 | 2.8 |
| O=C(O)[C@H]1C[C@@H](O[C@H]2CCCNC2)[C@H](C(=O)CCOC(F)(F)F)C1 | 4.6 |
| O=C(O)[C@H]1C[C@H](O[C@H]2CCCNC2)[C@@H](C(=O)CCOC(F)(F)F)C1 | 10.1 |